Calculated reaction thermochemistry (gas phase, 298.15 K, ±3 kJ/mol)

reaction: type; heat of reaction (kJ/mol)
C[Si](C)(C)C1CNCN1 + ClCl -> C[Si](C)(C)C1CNC(Cl)N1 + Cl: chlorination of a saturated carbon; -162
C[Si](C)(C)C1CNCN1 + ClCl -> C[Si](C)(CCl)C1CNCN1 + Cl: chlorination of a saturated carbon; -108
COC(=O)c1ccnc(S(C)(=O)=O)c1 + ClCl -> CS(=O)(=O)c1cc(C(=O)OCCl)ccn1 + Cl: chlorination of a saturated carbon; -112
COC(=O)c1ccnc(S(C)(=O)=O)c1 + O[N+](=O)[O-] -> COC(=O)c1ccnc(S(C)(=O)=O)c1[N+](=O)[O-] + O: nitration of the aromatic ring with nitric acid; -63
COC(=O)c1ccnc(S(C)(=O)=O)c1 + ClCl -> COC(=O)c1ccnc(S(=O)(=O)CCl)c1 + Cl: chlorination of a saturated carbon; -97
COC(=O)c1ccnc(S(C)(=O)=O)c1 + C -> COC=O + Cc1ccnc(S(C)(=O)=O)c1: exchange of groups with methane; 28
NCc1cnccc1C(=O)O + ClCl -> NC(Cl)c1cnccc1C(=O)O + Cl: chlorination of a saturated carbon; -128
NCc1cnccc1C(=O)O -> NCc1cccnc1 + O=C=O: loss of carbon dioxide; -19
NCc1cnccc1C(=O)O + CN -> CNC(=O)c1ccncc1CN + O: condensation of the acid with methylamine; -35
NCc1cnccc1C(=O)O + O[N+](=O)[O-] -> NCc1c(C(=O)O)ccnc1[N+](=O)[O-] + O: nitration of the aromatic ring with nitric acid; -113